Enthalpies of isomers of C13H17F3N4O2S2, computed (gas phase, 298.15 K, from a machine-learned potential, ±4 kJ/mol):

isomer	enthalpy above the lowest of these (kJ/mol)
O=C(Cc1nnns1)[C@H]1CC[C@H]2S[C@H]([C@@H](CO)C(F)(F)F)C[C@H]2N1	0.0
O=Cc1nnc(NCN2[C@H](CO)C[C@@H]3CCC[C@@]32SC(F)(F)F)s1	0.3